Dissociation curves, computed (gas phase, molecules kept rigid in the shapes that they have in contact, zero with the same shapes far apart, ±0.1 kcal/mol)

Br and C#C, Br···C

| distance (Å) | interaction energy (kcal/mol) |
| --- | --- |
| 3.47 | -1.0 |
| 3.67 | -2.2 |
| 3.87 | -2.5 |
| 4.07 | -2.4 |
| 4.27 | -2.1 |
| 4.57 | -1.6 |
| 4.87 | -1.2 |
| 5.37 | -0.7 |
| 5.87 | -0.4 |
| 6.87 | -0.2 |
| 7.87 | -0.1 |
| 9.87 | 0.0 |

FC/C=C/C[SiH3] and c1ccsc1, Si···C

| distance (Å) | interaction energy (kcal/mol) |
| --- | --- |
| 3.31 | -2.0 |
| 3.51 | -3.8 |
| 3.71 | -4.2 |
| 3.91 | -4.0 |
| 4.11 | -3.5 |
| 4.41 | -2.7 |
| 4.71 | -2.0 |
| 5.21 | -1.2 |
| 5.71 | -0.8 |
| 6.71 | -0.3 |
| 7.71 | -0.2 |
| 9.71 | 0.0 |

ON1CCCO1 and Cl, N···H

| distance (Å) | interaction energy (kcal/mol) |
| --- | --- |
| 1.39 | -2.6 |
| 1.59 | -7.4 |
| 1.79 | -8.4 |
| 1.99 | -7.8 |
| 2.19 | -6.7 |
| 2.49 | -5.0 |
| 2.79 | -3.5 |
| 3.29 | -2.0 |
| 3.79 | -1.2 |
| 4.79 | -0.5 |
| 5.79 | -0.2 |
| 7.79 | -0.1 |